# Enthalpies of homolysis, calculated (isolated molecules, 298.15 K, machine-learned potential, ±2 kJ/mol)

## CC(C)(C)c1cccc([N+](=O)[O-])c1

| bond | radicals formed | enthalpy of homolysis (kJ/mol) |
| --- | --- | --- |
| C-H | CC(C)(C)c1cc[c]c([N+](=O)[O-])c1 + hydrogen atom, [H] | 484.6 |
| C-H | CC(C)(C)c1[c]c([N+](=O)[O-])ccc1 + hydrogen atom, [H] | 477.6 |
| C-H | CC(C)(C)c1c[c]cc([N+](=O)[O-])c1 + hydrogen atom, [H] | 473.5 |
| C-H | CC(C)(C)c1[c]ccc([N+](=O)[O-])c1 + hydrogen atom, [H] | 468.4 |
| C-H | [CH2]C(C)(C)c1cccc([N+](=O)[O-])c1 + hydrogen atom, [H] | 428.9 |
| C-C | tert-butyl radical, C[C](C)C + O=[N+]([O-])c1c[c]ccc1 | 417.7 |
| C-C | methyl radical, [CH3] + C[C](C)c1cccc([N+](=O)[O-])c1 | 318.1 |
| C-N | CC(C)(C)c1c[c]ccc1 + O=[N+][O-] | 309.9 |

## isopropylcyclopentane, CC(C)C1CCCC1

| bond | radicals formed | enthalpy of homolysis (kJ/mol) |
| --- | --- | --- |
| C-H | [CH2]C(C)C1CCCC1 + hydrogen atom, [H] | 425.6 |
| C-H | C[C](C)C1CCCC1 + hydrogen atom, [H] | 407.9 |
| C-H | CC(C)C1[CH]CCC1 + hydrogen atom, [H] | 403.2 |
| C-H | CC(C)C1C[CH]CC1 + hydrogen atom, [H] | 401.3 |
| C-H | CC(C)[C]1CCCC1 + hydrogen atom, [H] | 398.4 |
| C-C | methyl radical, [CH3] + C[CH]C1CCCC1 | 368.7 |
| C-C | isopropyl radical, C[CH]C + [CH]1CCCC1 | 351.1 |

## CC(=Cc1ccco1)c1ccc(C#N)cc1

| bond | radicals formed | enthalpy of homolysis (kJ/mol) |
| --- | --- | --- |
| C-C | CC(=Cc1ccco1)c1cc[c]cc1 + [C]#N | 562.3 |
| C-C | [CH]=C(C)c1ccc(C#N)cc1 + [c]1ccco1 | 527.2 |
| C-H | CC(=Cc1c[c]co1)c1ccc(C#N)cc1 + hydrogen atom, [H] | 502.1 |
| C-H | CC(=Cc1cc[c]o1)c1ccc(C#N)cc1 + hydrogen atom, [H] | 501.7 |
| C-H | CC(=Cc1[c]cco1)c1ccc(C#N)cc1 + hydrogen atom, [H] | 496.4 |
| C-H | CC(=Cc1ccco1)c1c[c]c(C#N)cc1 + hydrogen atom, [H] | 478.2 |
| C-C | C[C]=Cc1ccco1 + N#Cc1cc[c]cc1 | 477.3 |
| C-H | CC(=Cc1ccco1)c1[c]cc(C#N)cc1 + hydrogen atom, [H] | 471.2 |
| C-H | CC(=[C]c1ccco1)c1ccc(C#N)cc1 + hydrogen atom, [H] | 429.9 |
| C-C | methyl radical, [CH3] + N#Cc1ccc([C]=Cc2ccco2)cc1 | 390.6 |
| C-H | [CH2]C(=Cc1ccco1)c1ccc(C#N)cc1 + hydrogen atom, [H] | 346.2 |

## OCC(O)Cc1cccs1

| bond | radicals formed | enthalpy of homolysis (kJ/mol) |
| --- | --- | --- |
| C-H | OCC(O)Cc1cc[c]s1 + hydrogen atom, [H] | 495.3 |
| C-H | OCC(O)Cc1c[c]cs1 + hydrogen atom, [H] | 485.3 |
| C-H | OCC(O)Cc1[c]ccs1 + hydrogen atom, [H] | 485.3 |
| C-C | [CH2]C(O)CO + [c]1cccs1 | 459.0 |
| O-H | [O]C(CO)Cc1cccs1 + hydrogen atom, [H] | 449.4 |
| O-H | [O]CC(O)Cc1cccs1 + hydrogen atom, [H] | 446.0 |
| C-O | OC[CH]Cc1cccs1 + hydroxyl radical, [OH] | 414.6 |
| C-O | hydroxyl radical, [OH] + [CH2]C(O)Cc1cccs1 | 406.7 |
| C-H | O[CH]C(O)Cc1cccs1 + hydrogen atom, [H] | 399.2 |
| C-H | OC[C](O)Cc1cccs1 + hydrogen atom, [H] | 396.2 |
| C-H | OCC(O)[CH]c1cccs1 + hydrogen atom, [H] | 365.2 |
| C-C | [CH2]O + O[CH]Cc1cccs1 | 359.3 |
| C-C | O[CH]CO + [CH2]c1cccs1 | 305.8 |

## COC1CCCCC1N

| bond | radicals formed | enthalpy of homolysis (kJ/mol) |
| --- | --- | --- |
| N-H | COC1CCCCC1[NH] + hydrogen atom, [H] | 421.6 |
| C-H | COC1[CH]CCCC1N + hydrogen atom, [H] | 416.8 |
| C-H | COC1CCC[CH]C1N + hydrogen atom, [H] | 416.8 |
| C-H | COC1CC[CH]CC1N + hydrogen atom, [H] | 415.0 |
| C-H | COC1C[CH]CCC1N + hydrogen atom, [H] | 414.3 |
| C-H | CO[C]1CCCCC1N + hydrogen atom, [H] | 402.9 |
| C-H | [CH2]OC1CCCCC1N + hydrogen atom, [H] | 399.0 |
| C-H | COC1CCCC[C]1N + hydrogen atom, [H] | 382.5 |
| C-O | methoxy radical, C[O] + NC1[CH]CCCC1 | 369.2 |
| C-N | COC1[CH]CCCC1 + amino radical, [NH2] | 368.8 |
| C-O | methyl radical, [CH3] + NC1CCCCC1[O] | 349.1 |

## CC(=O)c1cc2ccc(O)cc2o1

| bond | radicals formed | enthalpy of homolysis (kJ/mol) |
| --- | --- | --- |
| C-H | CC(=O)c1[c]c2ccc(O)cc2o1 + hydrogen atom, [H] | 505.8 |
| C-H | CC(=O)c1cc2ccc(O)[c]c2o1 + hydrogen atom, [H] | 485.7 |
| C-H | CC(=O)c1cc2c[c]c(O)cc2o1 + hydrogen atom, [H] | 476.4 |
| C-H | CC(=O)c1cc2[c]cc(O)cc2o1 + hydrogen atom, [H] | 476.2 |
| C-O | CC(=O)c1cc2cc[c]cc2o1 + hydroxyl radical, [OH] | 466.0 |
| C-C | acetyl radical, C[C]=O + Oc1ccc2c[c]oc2c1 | 445.3 |
| C-H | [CH2]C(=O)c1cc2ccc(O)cc2o1 + hydrogen atom, [H] | 401.7 |
| C-C | methyl radical, [CH3] + O=[C]c1cc2ccc(O)cc2o1 | 363.1 |
| O-H | CC(=O)c1cc2ccc([O])cc2o1 + hydrogen atom, [H] | 353.0 |